# Tautomers, calculated (isolated molecules, 298.15 K, machine-learned potential, ±0.3 kcal/mol)

tautomer A: tautomer B; ΔH (A to B) (kcal/mol); ΔG (A to B) (kcal/mol)
O=C1CCC(O)N1: OC1=CCC(O)N1; 24.9; 25.3
O=C1CCC(O)N1: OC1=NC(O)CC1; 11.2; 11.3